Calculated acidities of CC(C)C(N)C(=O)NCCl (isolated molecules, 298.15 K, ±2 kJ/mol):

ion formed: atom | deprotonation enthalpy (kJ/mol)
- CC(C)C(N)C(=O)[N-]CCl: N | 1445